# Torsional profiles (computed, gas phase, the rest relaxed at each angle, atoms numbered as in the SMILES, hydrogens last, ±0.4 kJ/mol)

## CS(=O)(=O)c1cccc(Cl)c1

| C1-S2-C5-C6 angle (degrees) | energy (kJ/mol) |
| --- | --- |
| 0 | 16.5 |
| 60 | 4.0 |
| 120 | 3.3 |
| 180 | 15.4 |
| 240 | 3.3 |
| 300 | 4.0 |

## C=Cc1cccc(C)c1

| C1-C2-C3-C4 angle (degrees) | energy (kJ/mol) |
| --- | --- |
| 0 | 0.0 |
| 60 | 8.7 |
| 120 | 8.6 |
| 180 | 0.1 |
| 240 | 8.6 |
| 300 | 8.7 |

## CON1C=CC=CC1

| C1-O2-N3-C4 angle (degrees) | energy (kJ/mol) |
| --- | --- |
| 0 | 35.5 |
| 60 | 14.4 |
| 120 | 0.0 |
| 180 | 15.5 |
| 240 | 0.0 |
| 300 | 14.4 |

## C=C=COC(F)(F)F

| C3-O4-C5-F6 angle (degrees) | energy (kJ/mol) |
| --- | --- |
| 0 | 11.5 |
| 60 | 0.0 |
| 120 | 11.5 |
| 180 | 0.1 |
| 240 | 11.5 |
| 300 | 0.0 |